## Calculated reaction enthalpies from bond strengths (gas phase, 298.15 K, bond dissociation enthalpies in kJ/mol, ±1.9 kJ/mol)

CSCC(C)CF + hydrogen sulfide, S -> methanethiol, CS + CC(CF)CS
Broken: C-S in CSCC(C)CF 305, S-H in hydrogen sulfide, S 380
Formed: C-S in methanethiol, CS 311, S-H in CC(CF)CS 363
ΔH = 685 - 674 = 11 kJ/mol